Bond strengths (computed, isolated molecules, 298.15 K, ±0.5 kcal/mol)

FC1CCCC(Cl)C1

bond: radicals formed; bond dissociation enthalpy (kcal/mol)
- C-F: [F] + ClC1C[CH]CCC1; 114.8
- C-H: FC1[CH]CCC(Cl)C1 + [H]; 100.4
- C-H: FC1[CH]C(Cl)CCC1 + [H]; 100.1
- C-H: FC1C[CH]CC(Cl)C1 + [H]; 99.7
- C-H: FC1CC[CH]C(Cl)C1 + [H]; 98.8
- C-H: F[C]1CCCC(Cl)C1 + [H]; 98.8
- C-H: FC1CCC[C](Cl)C1 + [H]; 96.9
- C-Cl: FC1C[CH]CCC1 + [Cl]; 85.5

CCC(=O)OCC(C)=O

- C-H: [CH2]CC(=O)OCC(C)=O + [H]; 101.9
- C-O: CC[C]=O + CC(=O)C[O]; 99.3
- C-H: [CH2]C(=O)COC(=O)CC + [H]; 96.8
- C-C: [CH2]C + CC(=O)CO[C]=O; 95.3
- C-H: C[CH]C(=O)OCC(C)=O + [H]; 93.8
- C-H: CCC(=O)O[CH]C(C)=O + [H]; 89.6
- C-C: [CH3] + [CH2]C(=O)OCC(C)=O; 86.9
- C-C: CCC(=O)OC[C]=O + [CH3]; 85.5
- C-O: CCC([O])=O + [CH2]C(C)=O; 82.2
- C-C: [CH2]OC(=O)CC + C[C]=O; 81.7

N#CC(O)(CC1CCC1)c1cccs1

- C-H: N#CC(O)(CC1CCC1)c1cc[c]s1 + [H]; 117.7
- C-H: N#CC(O)(CC1CCC1)c1[c]ccs1 + [H]; 116.5
- C-H: N#CC(O)(CC1CCC1)c1c[c]cs1 + [H]; 115.8
- O-H: N#CC([O])(CC1CCC1)c1cccs1 + [H]; 108.4
- C-H: N#CC(O)(CC1[CH]CC1)c1cccs1 + [H]; 100.6
- C-H: N#CC(O)(CC1C[CH]C1)c1cccs1 + [H]; 100.3
- C-H: N#CC(O)([CH]C1CCC1)c1cccs1 + [H]; 100.2
- C-C: [C]#N + O[C](CC1CCC1)c1cccs1; 99.5
- C-H: N#CC(O)(C[C]1CCC1)c1cccs1 + [H]; 97.8
- C-C: N#C[C](O)CC1CCC1 + [c]1cccs1; 94.5
- C-C: [CH2]C(O)(C#N)c1cccs1 + [CH]1CCC1; 94.4
- C-O: N#C[C](CC1CCC1)c1cccs1 + [OH]; 72.7
- C-C: N#C[C](O)c1cccs1 + [CH2]C1CCC1; 70.7

CSC1CCCC(C2CC2)C1

- C-H: CSC1CCCC(C2[CH]C2)C1 + [H]; 108.8
- C-H: CSC1CCCC([C]2CC2)C1 + [H]; 106.6
- C-H: CSC1[CH]C(C2CC2)CCC1 + [H]; 100.0
- C-H: CSC1[CH]CCC(C2CC2)C1 + [H]; 99.8
- C-H: CSC1CC[CH]C(C2CC2)C1 + [H]; 99.5
- C-H: CSC1C[CH]CC(C2CC2)C1 + [H]; 98.9
- C-C: CSC1C[CH]CCC1 + [CH]1CC1; 98.4
- C-H: CSC1CCC[C](C2CC2)C1 + [H]; 96.2
- C-H: [CH2]SC1CCCC(C2CC2)C1 + [H]; 93.2
- C-H: CS[C]1CCCC(C2CC2)C1 + [H]; 92.4
- C-S: [CH3] + [S]C1CCCC(C2CC2)C1; 73.7
- C-S: C[S] + [CH]1CCCC(C2CC2)C1; 72.7

COc1ccc(Br)cc1

- C-H: COc1c[c]c(Br)cc1 + [H]; 113.8
- C-H: COc1[c]cc(Br)cc1 + [H]; 112.7
- C-O: C[O] + Brc1cc[c]cc1; 102.1
- C-H: [CH2]Oc1ccc(Br)cc1 + [H]; 97.8
- C-Br: COc1cc[c]cc1 + [Br]; 82.8
- C-O: [CH3] + [O]c1ccc(Br)cc1; 64.6

CSc1cc(C(F)(F)F)no1

- C-H: CSc1[c]c(C(F)(F)F)no1 + [H]; 123.3
- C-F: CSc1cc([C](F)F)no1 + [F]; 120.5
- C-C: CSc1c[c]no1 + F[C](F)F; 110.1
- C-H: [CH2]Sc1cc(C(F)(F)F)no1 + [H]; 96.4
- C-S: C[S] + FC(F)(F)c1c[c]on1; 94.1
- C-S: [CH3] + FC(F)(F)c1cc([S])on1; 67.8

O=C(O)CC1COC(=O)C1O

- O-H: [O]C(=O)CC1COC(=O)C1O + [H]; 110.9
- C-O: O=[C]CC1COC(=O)C1O + [OH]; 110.2
- O-H: [O]C1C(=O)OCC1CC(=O)O + [H]; 108.9
- C-H: O=C(O)C[C]1COC(=O)C1O + [H]; 99.6
- C-H: O=C(O)CC1[CH]OC(=O)C1O + [H]; 98.6
- C-H: O=C(O)[CH]C1COC(=O)C1O + [H]; 95.8
- C-C: O=[C]O + [CH2]C1COC(=O)C1O; 93.5
- C-O: O=C(O)CC1[CH]C(=O)OC1 + [OH]; 91.3
- C-C: [CH2]C(=O)O + O=C1OC[CH]C1O; 88.0
- C-H: O=C(O)CC1COC(=O)[C]1O + [H]; 85.6